Vibrations of CN[C@@H]1C[C@@H](C#N)C[C@@]2(CO)CCCC[C@H]12, C13H22N2O (calculated, gas phase, harmonic)

Harmonic vibrations (cm^-1): 68, 86, 107, 124, 129, 169, 183, 209, 227, 260, 274, 294, 328, 335, 346, 361, 392, 408, 421, 461, 515, 517, 552, 589, 609, 690, 742, 810, 829, 834, 856, 869, 890, 907, 917, 928, 952, 980, 992, 1020, 1035, 1046, 1064, 1094, 1104, 1113, 1120, 1134, 1148, 1160, 1163, 1175, 1180, 1206, 1215, 1262, 1284, 1293, 1300, 1314, 1314, 1337, 1351, 1360, 1362, 1372, 1377, 1382, 1392, 1400, 1406, 1412, 1424, 1466, 1478, 1486, 1491, 1493, 1497, 1503, 1512, 1513, 1524, 1526, 1532, 2286, 2951, 2963, 2997, 3012, 3018, 3019, 3021, 3030, 3037, 3041, 3061, 3066, 3072, 3076, 3078, 3080, 3090, 3103, 3106, 3152, 3453, 3506
Zero-point energy: 9.344 eV
Entropy at 298.15 K (vibrations below 60 cm^-1 counted as 60): 501.7 J/(mol K)
Rotational constants (GHz): 0.711, 0.449, 0.359